# Conformers of N#CCc1ccc([C@@H]2CO2)o1 (computed, isolated molecules, atoms numbered as in the SMILES, hydrogens last, ±0.4 kJ/mol)

| conformer | shape | ΔE (kJ/mol) |
| --- | --- | --- |
| 1 | C2-C3-C4-C5 -1°; C6-C7-C8-C9 60° | 0.0 |
| 2 | C2-C3-C4-C5 -114°; C6-C7-C8-C9 62° | 2.0 |
| 3 | C2-C3-C4-C5 115°; C6-C7-C8-C9 62° | 2.5 |